**Heats of reaction (computed, gas phase, 298.15 K, machine-learned potential, ±2 kJ/mol)**

reaction	type	reaction enthalpy (kJ/mol)
CSCSCF + chlorine, ClCl ⇌ FCSCSCCl + hydrogen chloride, Cl	chlorination of a saturated carbon	-108
CSCSCF + hydrogen peroxide, OO ⇌ CS(=O)CSCF + water, O	oxidation of the sulfur atom with hydrogen peroxide	-216